# Calculated bond dissociation enthalpy by substituent (gas phase, 298.15 K, machine-learned potential, ±2 kJ/mol)

substituent: molecule, product, bond dissociation enthalpy (kJ/mol)
- vinyl: C=CCC(=O)NCNC(C)=O, [CH2]C=C + CC(=O)NCN[C]=O, 309
- 2-thienyl: CC(=O)NCNC(=O)Cc1cccs1, CC(=O)NCN[C]=O + [CH2]c1cccs1, 311
- 4-cyanophenyl: CC(=O)NCNC(=O)Cc1ccc(C#N)cc1, CC(=O)NCN[C]=O + [CH2]c1ccc(C#N)cc1, 321
- 4-methoxyphenyl: COc1ccc(CC(=O)NCNC(C)=O)cc1, [CH2]c1ccc(OC)cc1 + CC(=O)NCN[C]=O, 324
- 4-fluorophenyl: CC(=O)NCNC(=O)Cc1ccc(F)cc1, CC(=O)NCN[C]=O + [CH2]c1ccc(F)cc1, 325
- phenyl: CC(=O)NCNC(=O)Cc1ccccc1, CC(=O)NCN[C]=O + [CH2]c1ccccc1, 326
- ethynyl: C#CCC(=O)NCNC(C)=O, C#C[CH2] + CC(=O)NCN[C]=O, 326
- cyano: CC(=O)NCNC(=O)CC#N, CC(=O)NCN[C]=O + [CH2]C#N, 336
- formyl: CC(=O)NCNC(=O)CC=O, CC(=O)NCN[C]=O + [CH2]C=O, 339
- mercapto: CC(=O)NCNC(=O)CS, CC(=O)NCN[C]=O + [CH2]S, 345
- dimethylamino: CC(=O)NCNC(=O)CN(C)C, CC(=O)NCN[C]=O + [CH2]N(C)C, 346
- methylthio: CSCC(=O)NCNC(C)=O, [CH2]SC + CC(=O)NCN[C]=O, 346
- amino: CC(=O)NCNC(=O)CN, CC(=O)NCN[C]=O + [CH2]N, 347
- carboxy: CC(=O)NCNC(=O)CC(=O)O, CC(=O)NCN[C]=O + [CH2]C(=O)O, 353
- methoxycarbonyl: COC(=O)CC(=O)NCNC(C)=O, [CH2]C(=O)OC + CC(=O)NCN[C]=O, 355
- acetamido: CC(=O)NCNC(=O)CNC(C)=O, CC(=O)NCN[C]=O + [CH2]NC(C)=O, 356
- nitrosooxy: CC(=O)NCNC(=O)CON=O, CC(=O)NCN[C]=O + [CH2]ON=O, 358
- nitro: CC(=O)NCNC(=O)C[N+](=O)[O-], CC(=O)NCN[C]=O + [CH2][N+](=O)[O-], 358
- methoxy: COCC(=O)NCNC(C)=O, [CH2]OC + CC(=O)NCN[C]=O, 359
- chloro: CC(=O)NCNC(=O)CCl, CC(=O)NCN[C]=O + [CH2]Cl, 360
- cyclopropyl: CC(=O)NCNC(=O)CC1CC1, CC(=O)NCN[C]=O + [CH2]C1CC1, 363
- hydroxy: CC(=O)NCNC(=O)CO, CC(=O)NCN[C]=O + [CH2]O, 363
- bromo: CC(=O)NCNC(=O)CBr, CC(=O)NCN[C]=O + [CH2]Br, 364
- carbamoyl: CC(=O)NCNC(=O)CC(N)=O, CC(=O)NCN[C]=O + [CH2]C(N)=O, 365
- methyl: CCC(=O)NCNC(C)=O, [CH2]C + CC(=O)NCN[C]=O, 370
- trifluoromethyl: CC(=O)NCNC(=O)CC(F)(F)F, CC(=O)NCN[C]=O + [CH2]C(F)(F)F, 372
- ethyl: CCCC(=O)NCNC(C)=O, [CH2]CC + CC(=O)NCN[C]=O, 374
- fluoro: CC(=O)NCNC(=O)CF, CC(=O)NCN[C]=O + [CH2]F, 374
- H: CC(=O)NCNC(C)=O, [CH3] + CC(=O)NCN[C]=O, 374
- acetoxy: CC(=O)NCNC(=O)COC(C)=O, CC(=O)NCN[C]=O + [CH2]OC(C)=O, 375
- tert-butyl: CC(=O)NCNC(=O)CC(C)(C)C, CC(=O)NCN[C]=O + [CH2]C(C)(C)C, 376
- isopropyl: CC(=O)NCNC(=O)CC(C)C, CC(=O)NCN[C]=O + [CH2]C(C)C, 376
- methylsulfinyl: CC(=O)NCNC(=O)CS(C)=O, CC(=O)NCN[C]=O + [CH2]S(C)=O, 376
- methylsulfonyl: CC(=O)NCNC(=O)CS(C)(=O)=O, CC(=O)NCN[C]=O + [CH2]S(C)(=O)=O, 378
- dimethoxyphosphoryl: COP(=O)(CC(=O)NCNC(C)=O)OC, [CH2]P(=O)(OC)OC + CC(=O)NCN[C]=O, 382
- aminomethyl: CC(=O)NCNC(=O)CCN, CC(=O)NCN[C]=O + [CH2]CN, 383
- benzyl: CC(=O)NCNC(=O)CCc1ccccc1, CC(=O)NCN[C]=O + [CH2]Cc1ccccc1, 384
- hydroxymethyl: CC(=O)NCNC(=O)CCO, CC(=O)NCN[C]=O + [CH2]CO, 384
- phosphonooxy: CC(=O)NCNC(=O)COP(=O)(O)O, CC(=O)NCN[C]=O + [CH2]OP(=O)(O)O, 400

- 2-thienyl: FCCCCc1cccs1, [CH2]CCF + [CH2]c1cccs1, 314
- dimethylamino: CN(C)CCCCF, [CH2]N(C)C + [CH2]CCF, 341
- methylthio: CSCCCCF, [CH2]SC + [CH2]CCF, 342
- mercapto: FCCCCS, [CH2]CCF + [CH2]S, 349
- dimethylphosphino: CP(C)CCCCF, [CH2]P(C)C + [CH2]CCF, 351
- hydroxy: OCCCCF, [CH2]O + [CH2]CCF, 363
- carbamoyl: NC(=O)CCCCF, [CH2]C(N)=O + [CH2]CCF, 364
- methoxy: COCCCCF, [CH2]OC + [CH2]CCF, 365
- methyl: CCCCCF, [CH2]C + [CH2]CCF, 371
- tert-butyl: CC(C)(C)CCCCF, [CH2]C(C)(C)C + [CH2]CCF, 372
- 2-hydroxyethyl: OCCCCCCF, [CH2]CCO + [CH2]CCF, 372
- ethyl: CCCCCCF, [CH2]CC + [CH2]CCF, 373
- aminomethyl: NCCCCCF, [CH2]CN + [CH2]CCF, 373
- chloromethyl: FCCCCCCl, [CH2]CCF + [CH2]CCl, 373
- 2-oxopropyl: CC(=O)CCCCCF, [CH2]CC(C)=O + [CH2]CCF, 375
- H: CCCCF, [CH3] + [CH2]CCF, 375
- acetoxy: CC(=O)OCCCCF, [CH2]OC(C)=O + [CH2]CCF, 376
- methoxymethyl: COCCCCCF, [CH2]COC + [CH2]CCF, 376
- bromo: FCCCCBr, [CH2]CCF + [CH2]Br, 377
- propargyl: C#CCCCCCF, C#CC[CH2] + [CH2]CCF, 378
- cyanomethyl: N#CCCCCCF, [CH2]CC#N + [CH2]CCF, 380
- nitro: O=[N+]([O-])CCCCF, [CH2][N+](=O)[O-] + [CH2]CCF, 381
- fluoro: FCCCCF, [CH2]F + [CH2]CCF, 387